Calculated electron affinities of radicals (gas phase, 298.15 K, machine-learned potential, ±0.5 kcal/mol)

radical	anion	electron affinity (kcal/mol)
COC(=O)[CH]C(C)CS	COC(=O)[CH-]C(C)CS	43.9
CCC1COC(C[O])C1	CCC1COC(C[O-])C1	46.0
CC(=O)NC(=O)N[CH]C#N	CC(=O)NC(=O)N[CH-]C#N	46.6
COC(=O)CC(C)C[S]	COC(=O)CC(C)C[S-]	51.1
C=CC(CC[O])OC#N	C=CC(CC[O-])OC#N	58.4
[CH2]C(=O)NC(=O)NCC#N	[CH2-]C(=O)NC(=O)NCC#N	61.3
[N-]=[N+]=NC(=O)c1ccc([O])cc1	[N-]=[N+]=NC(=O)c1ccc([O-])cc1	73.5
CC(=O)NC(=O)[N]CC#N	CC(=O)NC(=O)[N-]CC#N	89.0
CC(=O)[N]C(=O)NCC#N	CC(=O)[N-]C(=O)NCC#N	91.8